**Conformers, calculated (gas phase, atoms numbered as in the SMILES, hydrogens last, machine-learned potential, ±0.4 kJ/mol)**

**CS(=O)(=O)/C=C\[C@@H]1C[C@@H]1CCl**

conformer,shape,energy above the lowest (kJ/mol)
1,C1-S2-C5-C6 -78°; C5-C6-C7-C8 -162°; C8-C9-C10-Cl11 -149°,0.00
2,C1-S2-C5-C6 92°; C5-C6-C7-C8 -140°; C8-C9-C10-Cl11 -146°,5.66
3,C1-S2-C5-C6 111°; C5-C6-C7-C8 -156°; C8-C9-C10-Cl11 84°,5.92
4,C1-S2-C5-C6 -78°; C5-C6-C7-C8 -156°; C8-C9-C10-Cl11 85°,6.43

**CS(=O)(=O)/C=C\[C@@H]1C[C@H]1CCl**

conformer,shape,energy above the lowest (kJ/mol)
1,C1-S2-C5-C6 92°; C5-C6-C7-C8 -150°; C8-C9-C10-Cl11 -82°,0.00
2,C1-S2-C5-C6 103°; C5-C6-C7-C8 -153°; C8-C9-C10-Cl11 -84°,0.09
3,C1-S2-C5-C6 -97°; C5-C6-C7-C8 -148°; C8-C9-C10-Cl11 -84°,1.29
4,C1-S2-C5-C6 105°; C5-C6-C7-C8 -142°; C8-C9-C10-Cl11 154°,3.54
5,C1-S2-C5-C6 86°; C5-C6-C7-C8 -151°; C8-C9-C10-Cl11 30°,4.69

**CCCC[C@@]1(O)CC[C@@H](C=O)N1[C@@H](O)OC**

conformer,shape,energy above the lowest (kJ/mol)
1,C1-C2-C3-C4 -66°; C2-C3-C4-C5 178°; C3-C4-C5-O6 -60°; C4-C5-O6-H26 -73°; C8-C9-C10-O11 124°; hydrogen bond O6-H···O15 2.04 Å,0.00
2,C1-C2-C3-C4 62°; C2-C3-C4-C5 170°; C3-C4-C5-O6 -64°; C4-C5-O6-H26 -87°; C8-C9-C10-O11 -102°; hydrogen bond O6-H···O14 2.04 Å,1.59
3,C1-C2-C3-C4 176°; C2-C3-C4-C5 -98°; C3-C4-C5-O6 173°; C4-C5-O6-H26 -55°; C8-C9-C10-O11 -14°; hydrogen bond O6-H···O15 2.16 Å,2.04
4,C1-C2-C3-C4 -178°; C2-C3-C4-C5 -89°; C3-C4-C5-O6 -58°; C4-C5-O6-H26 -72°; C8-C9-C10-O11 124°; hydrogen bond O6-H···O15 2.03 Å,5.14
5,C1-C2-C3-C4 -59°; C2-C3-C4-C5 -83°; C3-C4-C5-O6 -61°; C4-C5-O6-H26 -84°; C8-C9-C10-O11 -99°; hydrogen bond O6-H···O14 2.03 Å,8.44

**CCCC[C@@]1(O)CC[C@@H](C=O)N1[C@H](O)OC**

conformer,shape,energy above the lowest (kJ/mol)
1,C1-C2-C3-C4 177°; C2-C3-C4-C5 80°; C3-C4-C5-O6 -61°; C4-C5-O6-H26 -101°; C8-C9-C10-O11 132°; hydrogen bond O6-H···O15 1.92 Å; hydrogen bond O14-H···O11 1.94 Å,0.00
2,C1-C2-C3-C4 62°; C2-C3-C4-C5 171°; C3-C4-C5-O6 -62°; C4-C5-O6-H26 -48°; C8-C9-C10-O11 -20°; hydrogen bond O6-H···O15 2.21 Å; hydrogen bond O14-H···O6 2.03 Å,3.75
3,C1-C2-C3-C4 180°; C2-C3-C4-C5 175°; C3-C4-C5-O6 -62°; C4-C5-O6-H26 -74°; C8-C9-C10-O11 -128°; hydrogen bond O6-H···O14 1.96 Å,3.86
4,C1-C2-C3-C4 -63°; C2-C3-C4-C5 -176°; C3-C4-C5-O6 65°; C4-C5-O6-H26 -168°; C8-C9-C10-O11 125°; hydrogen bond O6-H···O15 2.05 Å; hydrogen bond O14-H···O11 1.92 Å,4.73
5,C1-C2-C3-C4 -180°; C2-C3-C4-C5 178°; C3-C4-C5-O6 -61°; C4-C5-O6-H26 -78°; C8-C9-C10-O11 105°; hydrogen bond O6-H···O15 2.24 Å,5.13

**CCCC[C@@]1(O)CC[C@H](C=O)N1[C@@H](O)OC**

conformer,shape,energy above the lowest (kJ/mol)
1,C1-C2-C3-C4 -179°; C2-C3-C4-C5 -173°; C3-C4-C5-O6 -174°; C4-C5-O6-H26 -169°; C8-C9-C10-O11 135°,0.00
2,C1-C2-C3-C4 60°; C2-C3-C4-C5 64°; C3-C4-C5-O6 -72°; C4-C5-O6-H26 -80°; C8-C9-C10-O11 112°; hydrogen bond O6-H···O14 2.08 Å,1.62
3,C1-C2-C3-C4 178°; C2-C3-C4-C5 176°; C3-C4-C5-O6 36°; C4-C5-O6-H26 -78°; C8-C9-C10-O11 111°; hydrogen bond O6-H···O14 2.17 Å,2.93
4,C1-C2-C3-C4 -72°; C2-C3-C4-C5 -99°; C3-C4-C5-O6 52°; C4-C5-O6-H26 -87°; C8-C9-C10-O11 -144°; hydrogen bond O14-H···O11 2.05 Å,3.20
5,C1-C2-C3-C4 -180°; C2-C3-C4-C5 -92°; C3-C4-C5-O6 -61°; C4-C5-O6-H26 -67°; C8-C9-C10-O11 115°,15.85

**CCCC[C@@]1(O)CC[C@H](C=O)N1[C@H](O)OC**

conformer,shape,energy above the lowest (kJ/mol)
1,C1-C2-C3-C4 -180°; C2-C3-C4-C5 -176°; C3-C4-C5-O6 -179°; C4-C5-O6-H26 -74°; C8-C9-C10-O11 154°; hydrogen bond O6-H···O15 1.98 Å; hydrogen bond O14-H···O11 1.98 Å,0.00
2,C1-C2-C3-C4 -67°; C2-C3-C4-C5 177°; C3-C4-C5-O6 -63°; C4-C5-O6-H26 -74°; C8-C9-C10-O11 155°; hydrogen bond O6-H···O15 1.98 Å; hydrogen bond O14-H···O11 1.97 Å,2.08
3,C1-C2-C3-C4 -179°; C2-C3-C4-C5 -163°; C3-C4-C5-O6 -172°; C4-C5-O6-H26 -69°; C8-C9-C10-O11 122°; hydrogen bond O6-H···O14 2.03 Å,10.85
4,C1-C2-C3-C4 63°; C2-C3-C4-C5 174°; C3-C4-C5-O6 -62°; C4-C5-O6-H26 -67°; C8-C9-C10-O11 40°; hydrogen bond O6-H···O14 2.06 Å,16.72
5,C1-C2-C3-C4 -180°; C2-C3-C4-C5 180°; C3-C4-C5-O6 -180°; C4-C5-O6-H26 -50°; C8-C9-C10-O11 117°,18.56